Computed positions (Å), relaxed molecules. Atoms in the order of the SMILES, hydrogens last

atom	x (Å)	y (Å)	z (Å)
C1	-2.54	-0.51	2.04
C2	-1.90	0.56	1.56
C3	-0.43	0.63	1.33
C4	-0.07	0.84	-0.16
C5	1.39	1.12	-0.31
C6	2.23	0.37	-1.02
C7	1.79	-0.84	-1.75
Br8	2.73	-2.42	-0.97
C9	0.33	-1.10	-1.70
C10	-0.50	-0.34	-0.99
H11	-3.61	-0.51	2.18
H12	-2.00	-1.41	2.29
H13	-2.47	1.45	1.31
H14	0.06	-0.28	1.68
H15	-0.01	1.47	1.89
H16	-0.63	1.72	-0.50
H17	1.77	2.00	0.20
H18	3.28	0.63	-1.08
H19	2.17	-0.86	-2.77
H20	-0.04	-1.94	-2.26
H21	-1.56	-0.58	-0.98

Bonds of each atom but hydrogen, with their lengths:
C1: C2 1.34, H11 1.08, H12 1.08
C2: C1 1.34, C3 1.49, H13 1.09
C3: C2 1.49, C4 1.55, H14 1.09, H15 1.09
C4: C3 1.55, C5 1.49, C10 1.51, H16 1.10
C5: C4 1.49, C6 1.33, H17 1.09
C6: C5 1.33, C7 1.48, H18 1.08
C7: C6 1.48, Br8 2.00, C9 1.48, H19 1.09
Br8: C7 2.00
C9: C7 1.48, C10 1.33, H20 1.08
C10: C4 1.51, C9 1.33, H21 1.09

Double bonds: C1=C2, C5=C6, C9=C10

SMILES: C=CC[C@H]1C=C[C@@H](Br)C=C1

atom	x (Å)	y (Å)	z (Å)
C1	2.42	2.50	1.68
C2	2.48	1.81	0.69
C3	2.50	0.97	-0.50
C4	1.12	0.66	-0.98
N5	0.76	-0.54	-1.19
C6	-0.54	-0.76	-1.70
O7	-0.87	-0.41	-2.81
C8	-1.45	-1.54	-0.78
C9	-1.30	-1.11	0.65
C10	-2.46	-0.80	1.48
O11	-1.67	0.25	0.91
H12	2.37	3.11	2.55
H13	3.03	0.04	-0.32
H14	3.03	1.50	-1.30
H15	0.44	1.50	-1.14
H16	-1.19	-2.59	-0.87
H17	-2.47	-1.40	-1.13
H18	-0.38	-1.40	1.15
H19	-3.45	-0.90	1.05
H20	-2.39	-0.88	2.56

Bonds of each atom but hydrogen, with their lengths:
C1: C2 1.21, H12 1.06
C2: C1 1.21, C3 1.46
C3: C2 1.46, C4 1.49, H13 1.09, H14 1.10
C4: C3 1.49, N5 1.27, H15 1.09
N5: C4 1.27, C6 1.41
C6: N5 1.41, O7 1.21, C8 1.51
O7: C6 1.21
C8: C6 1.51, C9 1.50, H16 1.09, H17 1.09
C9: C8 1.50, C10 1.46, O11 1.43, H18 1.09
C10: C9 1.46, O11 1.43, H19 1.08, H20 1.09
O11: C9 1.43, C10 1.43

Double bonds: C4=N5, C6=O7
Triple bond: C1#C2

SMILES: C#CC/C=N/C(=O)C[C@@H]1CO1